Distorted molecules: calculated positions (Å), relaxed positions (Å), forces (eV/Å, ±0.009) and work on the way back, half of force times distance (eV); atoms in the order of the SMILES, hydrogens last

**C=C(C)CN(C=O)Cc1ccc(OC)cc1**

33
positions, relaxed positions, forces, work
C -3.25 0.41 -0.16 -3.25 0.41 -0.16 0.03 0.01 0.01 0.00
C -2.60 0.79 -1.26 -2.60 0.79 -1.26 0.00 0.02 0.02 0.00
C -3.16 0.60 -2.64 -3.16 0.60 -2.64 0.01 0.02 0.00 0.00
C -1.25 1.45 -1.17 -1.25 1.45 -1.17 0.08 -0.10 0.01 0.00
N -0.25 0.75 -1.94 -0.25 0.75 -1.94 -0.69 -0.14 0.64 0.00
C 0.48 1.38 -2.89 0.48 1.38 -2.89 -6.82 3.89 4.36 0.00
O 1.34 0.93 -3.46 1.41 0.89 -3.50 7.80 -4.02 -5.18 0.46
C 0.09 -0.61 -1.54 0.09 -0.61 -1.54 -0.07 0.10 0.01 0.00
C 0.84 -0.65 -0.24 0.84 -0.65 -0.24 0.04 -0.01 -0.02 0.00
C 0.26 -1.15 0.92 0.26 -1.15 0.92 0.00 -0.02 0.02 0.00
C 0.94 -1.16 2.13 0.94 -1.16 2.13 0.01 0.02 -0.03 0.00
C 2.24 -0.66 2.19 2.24 -0.66 2.19 -0.04 -0.01 -0.03 0.00
O 3.00 -0.62 3.31 3.00 -0.62 3.31 0.03 0.00 0.03 0.00
C 2.42 -1.12 4.50 2.42 -1.12 4.50 -0.02 0.00 0.01 0.00
C 2.84 -0.15 1.03 2.84 -0.15 1.03 0.04 0.01 0.00 0.00
C 2.15 -0.15 -0.16 2.15 -0.15 -0.16 -0.06 -0.03 0.05 0.00
H -2.81 0.55 0.82 -2.81 0.55 0.82 -0.01 0.00 -0.02 0.00
H -4.23 -0.04 -0.21 -4.23 -0.04 -0.21 -0.03 -0.01 0.01 0.00
H -4.15 0.15 -2.61 -4.15 0.15 -2.61 -0.02 -0.01 0.00 0.00
H -3.23 1.56 -3.16 -3.23 1.56 -3.16 0.00 -0.01 0.01 0.00
H -2.50 -0.03 -3.23 -2.50 -0.03 -3.23 0.00 0.00 0.01 0.00
H -1.31 2.47 -1.56 -1.31 2.47 -1.56 0.01 0.01 -0.01 0.00
H -0.94 1.52 -0.12 -0.94 1.52 -0.12 -0.03 0.01 0.01 0.00
H 0.14 2.41 -3.07 0.14 2.41 -3.07 -0.31 0.30 0.13 0.00
H -0.83 -1.19 -1.46 -0.83 -1.19 -1.46 0.03 -0.01 -0.01 0.00
H 0.70 -1.02 -2.35 0.70 -1.02 -2.35 0.00 -0.03 0.01 0.00
H -0.75 -1.54 0.88 -0.75 -1.54 0.88 0.00 0.01 0.00 0.00
H 0.46 -1.56 3.01 0.46 -1.56 3.01 -0.01 0.00 0.01 0.00
H 1.52 -0.56 4.76 1.52 -0.56 4.76 0.02 -0.01 0.00 0.00
H 3.17 -1.00 5.28 3.17 -1.00 5.28 0.00 0.00 0.00 0.00
H 2.16 -2.18 4.40 2.16 -2.18 4.40 0.00 0.01 0.00 0.00
H 3.85 0.22 1.10 3.85 0.22 1.10 -0.01 0.00 0.00 0.00
H 2.62 0.24 -1.06 2.62 0.24 -1.06 0.02 0.01 -0.02 0.00

Sum of the work: 0.46 eV. Energy above the relaxed shape: 0.44 eV

**CC#C[C@H]1CC[C@H](O)C1=O**

20
positions, relaxed positions, forces, work
C -1.52 2.31 -2.87 -1.53 2.29 -2.86 -1.14 0.21 -1.19 0.00
C -1.06 1.65 -1.68 -1.12 1.60 -1.65 0.12 -0.83 2.08 0.05
C -0.81 1.06 -0.65 -0.77 1.05 -0.63 0.50 0.61 -0.82 0.00
C -0.31 0.37 0.54 -0.33 0.35 0.57 -0.17 -0.65 0.01 0.01
C -0.82 -1.09 0.67 -0.85 -1.09 0.74 -1.54 1.19 4.32 0.17
C 0.27 -1.78 1.54 0.25 -1.79 1.55 -2.24 -1.58 0.65 0.03
C 1.46 -1.26 0.93 1.52 -1.26 0.90 3.53 -1.63 -1.87 0.13
O 2.67 -1.44 1.64 2.69 -1.44 1.64 -0.88 -1.15 0.07 -0.01
C 1.21 0.14 0.67 1.19 0.20 0.67 0.82 4.72 -0.15 0.13
O 2.07 1.04 0.71 2.01 1.08 0.66 -1.81 -2.26 -0.18 0.01
H -2.39 3.03 -2.68 -2.31 3.01 -2.65 1.15 -0.93 -0.19 0.05
H -0.70 2.85 -3.34 -0.69 2.83 -3.30 -0.25 0.05 -0.01 0.00
H -1.86 1.51 -3.56 -1.91 1.58 -3.60 0.11 0.90 0.30 0.02
H -0.63 0.92 1.44 -0.61 0.94 1.45 0.30 -0.15 -0.34 0.00
H -1.82 -1.11 1.24 -1.82 -1.12 1.22 1.30 -0.01 -0.99 0.01
H -0.95 -1.56 -0.22 -0.94 -1.56 -0.24 -0.25 -1.24 -2.75 0.03
H 0.18 -2.91 1.53 0.17 -2.87 1.53 0.13 1.23 -0.02 0.02
H 0.15 -1.44 2.59 0.23 -1.46 2.60 0.24 -0.10 -0.40 0.01
H 1.60 -1.73 -0.15 1.61 -1.73 -0.09 -0.41 0.63 1.65 0.05
H 3.15 -0.63 1.59 3.21 -0.64 1.51 0.50 0.98 -0.16 0.02

Sum of the work: 0.74 eV. Energy above the relaxed shape: 0.72 eV